**Conformers (calculated, isolated molecules, atoms numbered as in the SMILES, hydrogens last, ±0.4 kJ/mol)**

CCC/C(=N\CC(N)=O)OC

conformer,shape,ΔE (kJ/mol)
1,C1-C2-C3-C4 63°; C2-C3-C4-N5 -111°; C4-N5-C6-C7 177°; N5-C6-C7-N8 0°; C6-C7-N8-H21 1°,0.0
2,C1-C2-C3-C4 -179°; C2-C3-C4-N5 -92°; C4-N5-C6-C7 176°; N5-C6-C7-N8 2°; C6-C7-N8-H21 179°,0.1
3,C1-C2-C3-C4 -58°; C2-C3-C4-N5 -74°; C4-N5-C6-C7 114°; N5-C6-C7-N8 16°; C6-C7-N8-H21 176°,2.9
4,C1-C2-C3-C4 180°; C2-C3-C4-N5 174°; C4-N5-C6-C7 177°; N5-C6-C7-N8 1°; C6-C7-N8-H21 180°,3.3

CC(C)N1CC[C@H](C(=O)O)CC1=O

conformer,shape,ΔE (kJ/mol)
1,C1-C2-N4-C5 53°; C6-C7-C8-O9 -7°; C7-C8-O10-H26 179°,0.0
2,C1-C2-N4-C5 49°; C6-C7-C8-O9 -109°; C7-C8-O10-H26 -179°,0.2
3,C1-C2-N4-C5 -49°; C6-C7-C8-O9 11°; C7-C8-O10-H26 -178°,1.9
4,C1-C2-N4-C5 -107°; C6-C7-C8-O9 -10°; C7-C8-O10-H26 178°,3.8
5,C1-C2-N4-C5 -128°; C6-C7-C8-O9 -105°; C7-C8-O10-H26 -178°,4.9